# Calculated acidities (gas phase, 298.15 K, machine-learned potential, ±2 kJ/mol)

## CC(=O)NCCC(C)S

{"ion_formed": "CC(=O)NCCC(C)[S-]", "atom": "S", "deprotonation_enthalpy_kj_per_mol": 1413}
{"ion_formed": "CC(=O)[N-]CCC(C)S", "atom": "N", "deprotonation_enthalpy_kj_per_mol": 1472}
{"ion_formed": "[CH2-]C(=O)NCCC(C)S", "atom": "C", "deprotonation_enthalpy_kj_per_mol": 1532}

## CN(C)c1cnc(CO)cn1

{"ion_formed": "CN(C)c1cnc(C[O-])cn1", "atom": "O", "deprotonation_enthalpy_kj_per_mol": 1545}

## CS(=O)(=O)CCc1ccncc1

{"ion_formed": "CS(=O)(=O)[CH-]Cc1ccncc1", "atom": "C", "deprotonation_enthalpy_kj_per_mol": 1510}
{"ion_formed": "[CH2-]S(=O)(=O)CCc1ccncc1", "atom": "C", "deprotonation_enthalpy_kj_per_mol": 1511}

## C#Cc1ncncc1NC(=O)c1c([N+](=O)[O-])nnc2cnoc12

{"ion_formed": "C#Cc1ncncc1[N-]C(=O)c1c([N+](=O)[O-])nnc2cnoc12", "atom": "N", "deprotonation_enthalpy_kj_per_mol": 1329}
{"ion_formed": "[C-]#Cc1ncncc1NC(=O)c1c([N+](=O)[O-])nnc2cnoc12", "atom": "C", "deprotonation_enthalpy_kj_per_mol": 1431}

## COC(=O)C(C)CCC=O

{"ion_formed": "COC(=O)C(C)C[CH-]C=O", "atom": "C", "deprotonation_enthalpy_kj_per_mol": 1499}
{"ion_formed": "COC(=O)[C-](C)CCC=O", "atom": "C", "deprotonation_enthalpy_kj_per_mol": 1525}

## C#CN1CCC(C=O)CC1

{"ion_formed": "C#CN1CC[C-](C=O)CC1", "atom": "C", "deprotonation_enthalpy_kj_per_mol": 1491}
{"ion_formed": "[C-]#CN1CCC(C=O)CC1", "atom": "C", "deprotonation_enthalpy_kj_per_mol": 1579}

## CN(C)CNS(=O)(=O)c1cccc(C=O)c1

{"ion_formed": "CN(C)C[N-]S(=O)(=O)c1cccc(C=O)c1", "atom": "N", "deprotonation_enthalpy_kj_per_mol": 1400}

## CC(OO)B(O)O

{"ion_formed": "CC(OO)B([O-])O", "atom": "O", "deprotonation_enthalpy_kj_per_mol": 1489}
{"ion_formed": "CC(O[O-])B(O)O", "atom": "O", "deprotonation_enthalpy_kj_per_mol": 1515}

## CCCS(=O)(=O)NCO

{"ion_formed": "CCCS(=O)(=O)[N-]CO", "atom": "N", "deprotonation_enthalpy_kj_per_mol": 1431}
{"ion_formed": "CC[CH-]S(=O)(=O)NCO", "atom": "C", "deprotonation_enthalpy_kj_per_mol": 1519}

## CC(C)(C)NC(=O)NCl

{"ion_formed": "CC(C)(C)NC(=O)[N-]Cl", "atom": "N", "deprotonation_enthalpy_kj_per_mol": 1439}
{"ion_formed": "CC(C)(C)[N-]C(=O)NCl", "atom": "N", "deprotonation_enthalpy_kj_per_mol": 1468}